# Interaction energies (computed, gas phase, molecules kept rigid in the shapes that they have in contact, zero with the same shapes far apart, machine-learned potential, ±0.1 kcal/mol)

## C/N=C/C1CC1 and Fc1ccccc1, N···C

distance (Å)  energy (kcal/mol)
3.03          -2.1
3.23          -3.6
3.43          -3.9
3.63          -3.7
3.83          -3.3
4.13          -2.6
4.43          -2.0
4.93          -1.3
5.43          -0.8
6.43          -0.4
7.43          -0.2
9.43          -0.1

## CO and CCO, H···O

distance (Å)  energy (kcal/mol)
1.50          -1.7
1.70          -5.8
1.90          -6.6
2.10          -6.2
2.30          -5.3
2.60          -4.0
2.90          -2.9
3.40          -1.7
3.90          -1.1
4.90          -0.5
5.90          -0.2
7.90          -0.1